**Vibrations, computed (isolated molecules, harmonic)**

CCCc1cccc(-c2ccc(N)cc2)c1, C15H17N:

Vibrational wavenumbers, cm⁻¹: 26, 48, 66, 77, 106, 138, 189, 246, 258, 274, 277, 302, 344, 385, 396, 418, 441, 481, 518, 540, 574, 625, 634, 656, 703, 718, 741, 778, 808, 829, 832, 849, 864, 881, 912, 918, 922, 958, 974, 992, 1016, 1030, 1055, 1062, 1087, 1093, 1107, 1126, 1146, 1186, 1201, 1217, 1240, 1294, 1296, 1307, 1323, 1329, 1344, 1359, 1368, 1379, 1418, 1449, 1481, 1491, 1496, 1507, 1513, 1521, 1563, 1622, 1636, 1654, 1657, 1674, 3030, 3033, 3034, 3070, 3082, 3107, 3117, 3166, 3168, 3170, 3170, 3181, 3188, 3190, 3198, 3565, 3668
Zero-point energy: 7.692 eV
Entropy at 298.15 K (vibrations below 60 cm^-1 counted as 60): 505.5 J/(mol K)
Rotational constants (GHz): 1.137, 0.255, 0.218

CC(=O)C[C@@](N)(C#N)CCF, C7H11FN2O:

Vibrational wavenumbers, cm⁻¹: 39, 49, 90, 109, 114, 149, 163, 209, 266, 315, 330, 366, 389, 402, 471, 506, 554, 604, 627, 737, 827, 834, 880, 929, 946, 974, 993, 1049, 1069, 1112, 1153, 1182, 1203, 1260, 1290, 1299, 1350, 1390, 1394, 1413, 1434, 1445, 1470, 1474, 1486, 1525, 1658, 1775, 2272, 3044, 3046, 3054, 3068, 3106, 3109, 3118, 3125, 3168, 3498, 3585
Zero-point energy: 4.866 eV
Entropy at 298.15 K (vibrations below 60 cm^-1 counted as 60): 459.0 J/(mol K)
Rotational constants (GHz): 1.394, 0.805, 0.669

CN(c1nc2c([nH]1)CCCC2)[C@@H]1C[C@@](C(N)=O)(C(F)F)CCN1, C15H23F2N5O:

Vibrational wavenumbers, cm⁻¹: 38, 43, 67, 83, 88, 102, 114, 125, 140, 176, 187, 211, 218, 232, 238, 275, 300, 308, 319, 323, 343, 353, 386, 400, 408, 429, 458, 473, 494, 510, 547, 563, 591, 610, 626, 643, 660, 670, 683, 714, 742, 747, 764, 776, 827, 837, 862, 874, 928, 931, 945, 952, 974, 977, 1011, 1012, 1059, 1083, 1089, 1104, 1108, 1115, 1120, 1145, 1152, 1160, 1162, 1172, 1177, 1181, 1184, 1212, 1230, 1254, 1263, 1273, 1276, 1282, 1299, 1318, 1336, 1343, 1369, 1369, 1376, 1384, 1393, 1397, 1399, 1413, 1414, 1425, 1453, 1463, 1468, 1486, 1486, 1490, 1492, 1493, 1498, 1504, 1508, 1514, 1522, 1591, 1641, 1660, 1764, 2957, 2969, 3001, 3010, 3016, 3021, 3031, 3048, 3072, 3075, 3080, 3085, 3086, 3095, 3096, 3103, 3103, 3141, 3159, 3514, 3560, 3588, 3673
Zero-point energy: 10.654 eV
Entropy at 298.15 K (vibrations below 60 cm^-1 counted as 60): 615.4 J/(mol K)
Rotational constants (GHz): 0.438, 0.199, 0.170